Isomers of C5H6ClFO2 (calculated, isolated molecules, 298.15 K, ±0.8 kJ/mol)

isomer	ΔH relative to the lowest isomer listed (kJ/mol)
O=C(/C=C\[C@@H](O)Cl)CF	0
O=C(/C=C/[C@@H](O)Cl)CF	0